Bond dissociation enthalpy by substituent, calculated (gas phase, 298.15 K, ±2 kJ/mol)

| substituent | molecule | product | bond dissociation enthalpy (kJ/mol) |
| --- | --- | --- | --- |
| hydroxymethyl | CN(CCO)C(=O)CC(=O)O | [CH3] + O=C(O)CC(=O)[N]CCO | 375.5 |
| benzyl | CN(CCc1ccccc1)C(=O)CC(=O)O | [CH3] + O=C(O)CC(=O)[N]CCc1ccccc1 | 391.5 |
| tert-butyl | CN(CC(C)(C)C)C(=O)CC(=O)O | [CH3] + CC(C)(C)C[N]C(=O)CC(=O)O | 377.7 |
| acetoxy | CC(=O)OCN(C)C(=O)CC(=O)O | CC(=O)OC[N]C(=O)CC(=O)O + [CH3] | 389.9 |
| trifluoromethyl | CN(CC(F)(F)F)C(=O)CC(=O)O | [CH3] + O=C(O)CC(=O)[N]CC(F)(F)F | 376.5 |
| dimethylamino | CN(C)CN(C)C(=O)CC(=O)O | CN(C)C[N]C(=O)CC(=O)O + [CH3] | 379.2 |
| carbamoyl | CN(CC(N)=O)C(=O)CC(=O)O | [CH3] + NC(=O)C[N]C(=O)CC(=O)O | 379.7 |
| isopropyl | CC(C)CN(C)C(=O)CC(=O)O | CC(C)C[N]C(=O)CC(=O)O + [CH3] | 378.5 |
| cyano | CN(CC#N)C(=O)CC(=O)O | [CH3] + N#CC[N]C(=O)CC(=O)O | 377.7 |
| phenyl | CN(Cc1ccccc1)C(=O)CC(=O)O | [CH3] + O=C(O)CC(=O)[N]Cc1ccccc1 | 390.0 |
| fluoro | CN(CF)C(=O)CC(=O)O | [CH3] + O=C(O)CC(=O)[N]CF | 383.6 |
| acetamido | CC(=O)NCN(C)C(=O)CC(=O)O | CC(=O)NC[N]C(=O)CC(=O)O + [CH3] | 384.5 |

| substituent | molecule | product | bond dissociation enthalpy (kJ/mol) |
| --- | --- | --- | --- |
| aminomethyl | CC(=O)c1cncc(CN)c1 | CC(=O)c1[c]ncc(CN)c1 + [H] | 444.9 |
| methyl | CC(=O)c1cncc(C)c1 | CC(=O)c1[c]ncc(C)c1 + [H] | 444.8 |
| methoxy | COc1cncc(C(C)=O)c1 | COc1cn[c]c(C(C)=O)c1 + [H] | 450.2 |
| phenyl | CC(=O)c1cncc(-c2ccccc2)c1 | CC(=O)c1[c]ncc(-c2ccccc2)c1 + [H] | 445.7 |
| ethyl | CCc1cncc(C(C)=O)c1 | CCc1cn[c]c(C(C)=O)c1 + [H] | 445.0 |
| trifluoromethyl | CC(=O)c1cncc(C(F)(F)F)c1 | CC(=O)c1[c]ncc(C(F)(F)F)c1 + [H] | 446.6 |
| cyano | CC(=O)c1cncc(C#N)c1 | CC(=O)c1[c]ncc(C#N)c1 + [H] | 447.8 |
| nitro | CC(=O)c1cncc([N+](=O)[O-])c1 | CC(=O)c1[c]ncc([N+](=O)[O-])c1 + [H] | 448.9 |
| H | CC(=O)c1cccnc1 | CC(=O)c1[c]nccc1 + [H] | 444.3 |
| isopropyl | CC(=O)c1cncc(C(C)C)c1 | CC(=O)c1[c]ncc(C(C)C)c1 + [H] | 444.6 |
| acetyl | CC(=O)c1cncc(C(C)=O)c1 | CC(=O)c1[c]ncc(C(C)=O)c1 + [H] | 445.5 |
| hydroxymethyl | CC(=O)c1cncc(CO)c1 | CC(=O)c1[c]ncc(CO)c1 + [H] | 445.8 |

| substituent | molecule | product | bond dissociation enthalpy (kJ/mol) |
| --- | --- | --- | --- |
| cyclopropyl | CC(=O)NC(C)CC1CC1 | C[C](CC1CC1)NC(C)=O + [H] | 393.8 |
| hydroxymethyl | CC(=O)NC(C)CCO | C[C](CCO)NC(C)=O + [H] | 409.2 |
| ethynyl | C#CCC(C)NC(C)=O | C#CC[C](C)NC(C)=O + [H] | 403.4 |
| methoxy | COCC(C)NC(C)=O | COC[C](C)NC(C)=O + [H] | 394.9 |
| carboxy | CC(=O)NC(C)CC(=O)O | C[C](CC(=O)O)NC(C)=O + [H] | 391.6 |
| nitro | CC(=O)NC(C)C[N+](=O)[O-] | C[C](C[N+](=O)[O-])NC(C)=O + [H] | 392.7 |
| ethyl | CCCC(C)NC(C)=O | CCC[C](C)NC(C)=O + [H] | 394.9 |
| amino | CC(=O)NC(C)CN | C[C](CN)NC(C)=O + [H] | 390.9 |
| cyano | CC(=O)NC(C)CC#N | C[C](CC#N)NC(C)=O + [H] | 402.7 |
| aminomethyl | CC(=O)NC(C)CCN | C[C](CCN)NC(C)=O + [H] | 396.6 |
| carbamoyl | CC(=O)NC(C)CC(N)=O | C[C](CC(N)=O)NC(C)=O + [H] | 394.6 |
| dimethylamino | CC(=O)NC(C)CN(C)C | C[C](CN(C)C)NC(C)=O + [H] | 388.4 |